# Conformers, calculated (isolated molecules, atoms numbered as in the SMILES, hydrogens last, ±0.4 kJ/mol)

## N#C[C@]12S[C@H](CCC(N)=O)C[C@@H]1CC[C@@]2(CN)[N+](=O)[O-]

{"conformer": "1", "shape": "S4-C5-C6-C7 62°; C5-C6-C7-C8 67°; C6-C7-C8-N9 -165°; C7-C8-N9-H26 -177°; C14-C15-C16-N17 64°", "delta_e_kj_per_mol": 0.00}
{"conformer": "2", "shape": "S4-C5-C6-C7 62°; C5-C6-C7-C8 65°; C6-C7-C8-N9 -157°; C7-C8-N9-H26 5°; C14-C15-C16-N17 -164°; hydrogen bond N17-H···O20 2.25 Å", "delta_e_kj_per_mol": 2.63}
{"conformer": "3", "shape": "S4-C5-C6-C7 62°; C5-C6-C7-C8 66°; C6-C7-C8-N9 -163°; C7-C8-N9-H26 -177°; C14-C15-C16-N17 64°", "delta_e_kj_per_mol": 3.99}
{"conformer": "4", "shape": "S4-C5-C6-C7 178°; C5-C6-C7-C8 -66°; C6-C7-C8-N9 164°; C7-C8-N9-H26 10°; C14-C15-C16-N17 64°", "delta_e_kj_per_mol": 5.29}
{"conformer": "5", "shape": "S4-C5-C6-C7 -60°; C5-C6-C7-C8 -179°; C6-C7-C8-N9 -170°; C7-C8-N9-H26 -174°; C14-C15-C16-N17 60°", "delta_e_kj_per_mol": 10.30}

## N#C[C@]12S[C@@H](CCC(N)=O)C[C@H]1CC[C@]2(CN)[N+](=O)[O-]

{"conformer": "1", "shape": "S4-C5-C6-C7 -62°; C5-C6-C7-C8 -60°; C6-C7-C8-N9 104°; C7-C8-N9-H26 -169°; C14-C15-C16-N17 -178°", "delta_e_kj_per_mol": 0.00}
{"conformer": "2", "shape": "S4-C5-C6-C7 -175°; C5-C6-C7-C8 -77°; C6-C7-C8-N9 144°; C7-C8-N9-H26 7°; C14-C15-C16-N17 179°", "delta_e_kj_per_mol": 3.79}
{"conformer": "3", "shape": "S4-C5-C6-C7 -171°; C5-C6-C7-C8 68°; C6-C7-C8-N9 -159°; C7-C8-N9-H26 -7°; C14-C15-C16-N17 165°", "delta_e_kj_per_mol": 6.75}
{"conformer": "4", "shape": "S4-C5-C6-C7 176°; C5-C6-C7-C8 51°; C6-C7-C8-N9 79°; C7-C8-N9-H26 -174°; C14-C15-C16-N17 178°", "delta_e_kj_per_mol": 7.56}
{"conformer": "5", "shape": "S4-C5-C6-C7 -61°; C5-C6-C7-C8 -65°; C6-C7-C8-N9 -104°; C7-C8-N9-H26 -178°; C14-C15-C16-N17 -61°", "delta_e_kj_per_mol": 8.02}

## N#C[C@]12SCC[C@]1(Br)C[C@H](S)[C@@]2(O)S(N)(=O)=O

{"conformer": "1", "shape": "C9-C10-S11-H25 162°; C10-C12-O13-H26 22°; C10-C12-S14-N15 -173°; C12-S14-N15-H27 -80°", "delta_e_kj_per_mol": 0.00}
{"conformer": "2", "shape": "C9-C10-S11-H25 -48°; C10-C12-O13-H26 49°; C10-C12-S14-N15 176°; C12-S14-N15-H27 98°", "delta_e_kj_per_mol": 6.72}
{"conformer": "3", "shape": "C9-C10-S11-H25 -70°; C10-C12-O13-H26 -176°; C10-C12-S14-N15 -63°; C12-S14-N15-H27 -52°", "delta_e_kj_per_mol": 9.24}
{"conformer": "4", "shape": "C9-C10-S11-H25 163°; C10-C12-O13-H26 10°; C10-C12-S14-N15 -72°; C12-S14-N15-H27 -89°", "delta_e_kj_per_mol": 11.47}

## N#C[C@]12SCC[C@]1(Br)C[C@@H](S)[C@@]2(O)S(N)(=O)=O

{"conformer": "1", "shape": "C9-C10-S11-H25 -162°; C10-C12-O13-H26 176°; C10-C12-S14-N15 68°; C12-S14-N15-H27 -66°; hydrogen bond O13-H···O17 2.28 Å", "delta_e_kj_per_mol": 0.00}
{"conformer": "2", "shape": "C9-C10-S11-H25 -115°; C10-C12-O13-H26 -176°; C10-C12-S14-N15 -60°; C12-S14-N15-H27 -57°; hydrogen bond O13-H···O17 2.23 Å", "delta_e_kj_per_mol": 9.33}
{"conformer": "3", "shape": "C9-C10-S11-H25 64°; C10-C12-O13-H26 76°; C10-C12-S14-N15 174°; C12-S14-N15-H27 57°; hydrogen bond O13-H···O17 2.06 Å", "delta_e_kj_per_mol": 11.47}
{"conformer": "4", "shape": "C9-C10-S11-H25 63°; C10-C12-O13-H26 75°; C10-C12-S14-N15 173°; C12-S14-N15-H27 -120°; hydrogen bond O13-H···O17 2.10 Å", "delta_e_kj_per_mol": 14.76}
{"conformer": "5", "shape": "C9-C10-S11-H25 -168°; C10-C12-O13-H26 71°; C10-C12-S14-N15 -179°; C12-S14-N15-H27 -83°; hydrogen bond O13-H···O17 2.13 Å", "delta_e_kj_per_mol": 14.98}

## N#C[C@H]1[C@H](C(F)F)CCCO[C@H]1C(F)(F)F

{"conformer": "1", "shape": "C3-C4-C5-F6 173°; O11-C12-C13-F14 174°", "delta_e_kj_per_mol": 0.00}
{"conformer": "2", "shape": "C3-C4-C5-F6 -53°; O11-C12-C13-F14 58°", "delta_e_kj_per_mol": 4.83}
{"conformer": "3", "shape": "C3-C4-C5-F6 -66°; O11-C12-C13-F14 54°", "delta_e_kj_per_mol": 5.57}
{"conformer": "4", "shape": "C3-C4-C5-F6 51°; O11-C12-C13-F14 53°", "delta_e_kj_per_mol": 10.46}
{"conformer": "5", "shape": "C3-C4-C5-F6 177°; O11-C12-C13-F14 -165°", "delta_e_kj_per_mol": 13.43}

## N#C[C@H]1[C@H](C(F)F)CCCO[C@@H]1C(F)(F)F

{"conformer": "1", "shape": "C3-C4-C5-F6 174°; O11-C12-C13-F14 54°", "delta_e_kj_per_mol": 0.00}
{"conformer": "2", "shape": "C3-C4-C5-F6 171°; O11-C12-C13-F14 62°", "delta_e_kj_per_mol": 2.90}
{"conformer": "3", "shape": "C3-C4-C5-F6 -65°; O11-C12-C13-F14 169°", "delta_e_kj_per_mol": 3.07}
{"conformer": "4", "shape": "C3-C4-C5-F6 -70°; O11-C12-C13-F14 -68°", "delta_e_kj_per_mol": 9.35}
{"conformer": "5", "shape": "C3-C4-C5-F6 53°; O11-C12-C13-F14 173°", "delta_e_kj_per_mol": 12.48}